# Conformers of C=C[C@H]1CCC[C@@H](C(C)=O)N1, calculated (gas phase, atoms numbered as in the SMILES, hydrogens last, machine-learned potential, ±0.1 kcal/mol)

conformer: shape, energy above the lowest (kcal/mol)
1: C1-C2-C3-C4 117°; C6-C7-C8-C9 -41°; C2 on C3 equatorial; C8 on C7 equatorial, 0.00
2: C1-C2-C3-C4 -111°; C6-C7-C8-C9 -42°; C2 on C3 equatorial; C8 on C7 equatorial, 0.22
3: C1-C2-C3-C4 120°; C6-C7-C8-C9 60°; C2 on C3 equatorial; C8 on C7 equatorial, 0.90
4: C1-C2-C3-C4 2°; C6-C7-C8-C9 -88°; C2 on C3 equatorial; C8 on C7 equatorial, 1.15
5: C1-C2-C3-C4 -109°; C6-C7-C8-C9 160°; C2 on C3 equatorial; C8 on C7 equatorial, 1.65